Bond lengths and angles, computed (isolated molecules, atoms numbered as in the SMILES, hydrogens last)

**COC[P@@H]CS(C)(=O)=O**

{"bond": "C1-O2", "length_angstrom": 1.414}
{"bond": "O2-C3", "length_angstrom": 1.411}
{"bond": "C3-P4", "length_angstrom": 1.842}
{"bond": "P4-C5", "length_angstrom": 1.862}
{"bond": "C5-S6", "length_angstrom": 1.770}
{"bond": "S6-C7", "length_angstrom": 1.767}
{"bond": "S6=O8", "length_angstrom": 1.432}
{"bond": "S6=O9", "length_angstrom": 1.437}

{"angle": "C1-O2-C3", "value_degrees": 111.3}
{"angle": "O2-C3-P4", "value_degrees": 112.1}
{"angle": "C3-P4-C5", "value_degrees": 98.7}
{"angle": "P4-C5-S6", "value_degrees": 110.5}
{"angle": "C5-S6-C7", "value_degrees": 103.4}
{"angle": "C5-S6-O8", "value_degrees": 109.0}
{"angle": "C5-S6-O9", "value_degrees": 107.7}
{"angle": "C7-S6-O8", "value_degrees": 108.0}
{"angle": "C7-S6-O9", "value_degrees": 107.8}
{"angle": "O8-S6-O9", "value_degrees": 119.8}

**COC[P@@H]Cc1ccc(OC)cc1**

{"bond": "C1-O2", "length_angstrom": 1.412}
{"bond": "O2-C3", "length_angstrom": 1.412}
{"bond": "C3-P4", "length_angstrom": 1.840}
{"bond": "P4-C5", "length_angstrom": 1.857}
{"bond": "C5-C6", "length_angstrom": 1.502}
{"bond": "C6:C7", "length_angstrom": 1.390}
{"bond": "C7:C8", "length_angstrom": 1.394}
{"bond": "C8:C9", "length_angstrom": 1.391}
{"bond": "C9-O10", "length_angstrom": 1.361}
{"bond": "O10-C11", "length_angstrom": 1.413}
{"bond": "C9:C12", "length_angstrom": 1.395}
{"bond": "C12:C13", "length_angstrom": 1.385}
{"bond": "C13:C6", "length_angstrom": 1.399}

{"angle": "C1-O2-C3", "value_degrees": 111.2}
{"angle": "O2-C3-P4", "value_degrees": 112.4}
{"angle": "C3-P4-C5", "value_degrees": 99.3}
{"angle": "P4-C5-C6", "value_degrees": 110.2}
{"angle": "C5-C6-C7", "value_degrees": 121.3}
{"angle": "C5-C6-C13", "value_degrees": 120.7}
{"angle": "C7-C6-C13", "value_degrees": 117.9}
{"angle": "C6-C7-C8", "value_degrees": 121.7}
{"angle": "C7-C8-C9", "value_degrees": 119.5}
{"angle": "C8-C9-O10", "value_degrees": 124.5}
{"angle": "C8-C9-C12", "value_degrees": 119.7}
{"angle": "O10-C9-C12", "value_degrees": 115.9}
{"angle": "C9-O10-C11", "value_degrees": 116.8}
{"angle": "C9-C12-C13", "value_degrees": 120.1}

**COC[P@@H]c1ccc(F)cc1**

{"bond": "C1-O2", "length_angstrom": 1.412}
{"bond": "O2-C3", "length_angstrom": 1.409}
{"bond": "C3-P4", "length_angstrom": 1.844}
{"bond": "P4-C5", "length_angstrom": 1.822}
{"bond": "C5:C6", "length_angstrom": 1.399}
{"bond": "C6:C7", "length_angstrom": 1.389}
{"bond": "C7:C8", "length_angstrom": 1.384}
{"bond": "C8-F9", "length_angstrom": 1.343}
{"bond": "C8:C10", "length_angstrom": 1.381}
{"bond": "C10:C11", "length_angstrom": 1.391}
{"bond": "C11:C5", "length_angstrom": 1.397}

{"angle": "C1-O2-C3", "value_degrees": 111.4}
{"angle": "O2-C3-P4", "value_degrees": 112.5}
{"angle": "C3-P4-C5", "value_degrees": 100.6}
{"angle": "P4-C5-C6", "value_degrees": 123.2}
{"angle": "P4-C5-C11", "value_degrees": 118.1}
{"angle": "C6-C5-C11", "value_degrees": 118.7}
{"angle": "C5-C6-C7", "value_degrees": 120.9}
{"angle": "C6-C7-C8", "value_degrees": 118.5}
{"angle": "C7-C8-F9", "value_degrees": 118.7}
{"angle": "C7-C8-C10", "value_degrees": 122.5}
{"angle": "F9-C8-C10", "value_degrees": 118.8}
{"angle": "C8-C10-C11", "value_degrees": 118.2}
{"angle": "C10-C11-C5", "value_degrees": 121.2}